Electron affinities of radicals (calculated, gas phase, 298.15 K, ±0.6 kcal/mol)

radical,anion,electron affinity (kcal/mol)
Brc1cccc([N]CC2CC2)c1,Brc1cccc([N-]CC2CC2)c1,48.3
Brc1cccc([N]CCc2ccccc2)c1,Brc1cccc([N-]CCc2ccccc2)c1,48.4
[C]#CCNc1cccc(-c2ccccc2)c1,[C-]#CCNc1cccc(-c2ccccc2)c1,76.0
C#CC[N]c1cccc(-c2ccccc2)c1,C#CC[N-]c1cccc(-c2ccccc2)c1,45.9